## Effects of one substituent, calculated (isolated molecules, 298.15 K, ±0.5 kcal/mol)

### Bond dissociation enthalpy

substituent: molecule; product; bond dissociation enthalpy (kcal/mol)
- bromo: CC(=O)CCCCBr; CC(=O)CC[CH]CBr + [H]; 95.6
- methylsulfonyl: CC(=O)CCCCS(C)(=O)=O; CC(=O)CC[CH]CS(C)(=O)=O + [H]; 95.9
- hydroxymethyl: CC(=O)CCCCCO; CC(=O)CC[CH]CCO + [H]; 96.4
- methylthio: CSCCCCC(C)=O; CSC[CH]CCC(C)=O + [H]; 97.3
- carbamoyl: CC(=O)CCCCC(N)=O; CC(=O)CC[CH]CC(N)=O + [H]; 97.5
- dimethylamino: CC(=O)CCCCN(C)C; CC(=O)CC[CH]CN(C)C + [H]; 98.0
- aminomethyl: CC(=O)CCCCCN; CC(=O)CC[CH]CCN + [H]; 98.2
- carboxy: CC(=O)CCCCC(=O)O; CC(=O)CC[CH]CC(=O)O + [H]; 98.4
- methoxycarbonyl: COC(=O)CCCCC(C)=O; COC(=O)C[CH]CCC(C)=O + [H]; 98.5
- acetyl: CC(=O)CCCCC(C)=O; CC(=O)C[CH]CCC(C)=O + [H]; 98.5
- acetoxy: CC(=O)CCCCOC(C)=O; CC(=O)CC[CH]COC(C)=O + [H]; 98.7
- trifluoromethyl: CC(=O)CCCCC(F)(F)F; CC(=O)CC[CH]CC(F)(F)F + [H]; 98.8
- methyl: CCCCCC(C)=O; CC[CH]CCC(C)=O + [H]; 99.0
- amino: CC(=O)CCCCN; CC(=O)CC[CH]CN + [H]; 99.0
- cyclopropyl: CC(=O)CCCCC1CC1; CC(=O)CC[CH]CC1CC1 + [H]; 99.1
- vinyl: C=CCCCCC(C)=O; C=CC[CH]CCC(C)=O + [H]; 99.3
- fluoro: CC(=O)CCCCF; CC(=O)CC[CH]CF + [H]; 99.5
- nitro: CC(=O)CCCC[N+](=O)[O-]; CC(=O)CC[CH]C[N+](=O)[O-] + [H]; 99.5
- formyl: CC(=O)CCCCC=O; CC(=O)CC[CH]CC=O + [H]; 99.9
- ethynyl: C#CCCCCC(C)=O; C#CC[CH]CCC(C)=O + [H]; 100.1

substituent: molecule; product; bond dissociation enthalpy (kcal/mol)
- hydroxymethyl: CC(CBr)CCO; [CH3] + OCC[CH]CBr; 84.8
- ethyl: CCCC(C)CBr; CCC[CH]CBr + [CH3]; 85.5
- methylsulfonyl: CC(CBr)CS(C)(=O)=O; [CH3] + CS(=O)(=O)C[CH]CBr; 85.5
- methylthio: CSCC(C)CBr; CSC[CH]CBr + [CH3]; 85.7
- methyl: CCC(C)CBr; CC[CH]CBr + [CH3]; 85.7
- bromo: CC(CBr)CBr; [CH3] + BrC[CH]CBr; 85.7
- dimethylamino: CC(CBr)CN(C)C; [CH3] + CN(C)C[CH]CBr; 85.8
- aminomethyl: CC(CBr)CCN; [CH3] + NCC[CH]CBr; 85.9
- mercapto: CC(CS)CBr; [CH3] + SC[CH]CBr; 85.9
- trifluoromethyl: CC(CBr)CC(F)(F)F; [CH3] + FC(F)(F)C[CH]CBr; 86.3
- phenyl: CC(CBr)Cc1ccccc1; [CH3] + BrC[CH]Cc1ccccc1; 86.4
- amino: CC(CN)CBr; [CH3] + NC[CH]CBr; 86.6
- formyl: CC(CBr)CC=O; [CH3] + O=CC[CH]CBr; 86.9
- methoxycarbonyl: COC(=O)CC(C)CBr; COC(=O)C[CH]CBr + [CH3]; 87.1
- carboxy: CC(CBr)CC(=O)O; [CH3] + O=C(O)C[CH]CBr; 87.1
- methoxy: COCC(C)CBr; COC[CH]CBr + [CH3]; 87.3
- carbamoyl: CC(CBr)CC(N)=O; [CH3] + NC(=O)C[CH]CBr; 87.5
- acetyl: CC(=O)CC(C)CBr; CC(=O)C[CH]CBr + [CH3]; 87.5
- fluoro: CC(CF)CBr; [CH3] + FC[CH]CBr; 87.6
- acetoxy: CC(=O)OCC(C)CBr; CC(=O)OC[CH]CBr + [CH3]; 87.7

### Proton affinity

substituent: molecule; product; proton affinity (kcal/mol)
- H: CC(N)S; CC([NH3+])S; 213.4
- ethynyl: C#CCC(N)S; C#CCC([NH3+])S; 214.5
- 4-fluorophenyl: NC(S)Cc1ccc(F)cc1; [NH3+]C(S)Cc1ccc(F)cc1; 217.2
- carboxy: NC(S)CC(=O)O; [NH3+]C(S)CC(=O)O; 218.2
- 2-thienyl: NC(S)Cc1cccs1; [NH3+]C(S)Cc1cccs1; 218.3
- benzyl: NC(S)CCc1ccccc1; [NH3+]C(S)CCc1ccccc1; 222.6